Calculated conformers (gas phase, atoms numbered as in the SMILES, hydrogens last, machine-learned potential, ±0.004 eV)

C1C[C@H]2C[C@H]3CCS[C@H]3C[C@@H]2CN1:

conformer	shape	ΔE (eV)
1	C4 on C3 equatorial; C10 on C11 equatorial; C2 on C3 equatorial; C6 on C5 equatorial; S8 on C9 axial; C12 on C11 equatorial	0.000
2	differs in other angles	0.273
3	differs in other angles	0.281

C1C[C@H]2C[C@H]3CCS[C@@H]3C[C@H]2CN1:

conformer	shape	ΔE (eV)
1	C4 on C3 axial; C10 on C11 equatorial; C2 on C3 equatorial; C6 on C5 equatorial; S8 on C9 equatorial; C12 on C11 axial	0.000
2	differs in other angles	0.165
3	differs in other angles	0.203
4	differs in other angles	0.257

C1C[C@H]2C[C@H]3CCS[C@@H]3C[C@@H]2CN1:

conformer	shape	ΔE (eV)
1	C4 on C3 equatorial; C10 on C11 equatorial; C2 on C3 equatorial; C6 on C5 equatorial; S8 on C9 equatorial; C12 on C11 equatorial	0.000
2	differs in other angles	0.285
3	differs in other angles	0.287

CCC(=O)CCl:

conformer	shape	ΔE (eV)
1	C1-C2-C3-O4 6°; C2-C3-C5-Cl6 -28°	0.000
2	C1-C2-C3-O4 118°; C2-C3-C5-Cl6 -40°	0.036
3	C1-C2-C3-O4 0°; C2-C3-C5-Cl6 -179°	0.048
4	C1-C2-C3-O4 89°; C2-C3-C5-Cl6 -64°	0.065
5	C1-C2-C3-O4 -129°; C2-C3-C5-Cl6 -94°	0.120

CCO[C@H]1CCC[C@@H]1NCP(C)C:

conformer	shape	ΔE (eV)
1	C1-C2-O3-C4 177°; C2-O3-C4-C5 73°; C7-C8-N9-C10 73°; C8-N9-C10-P11 176°; N9-C10-P11-C12 177°	0.000
2	C1-C2-O3-C4 173°; C2-O3-C4-C5 69°; C7-C8-N9-C10 161°; C8-N9-C10-P11 178°; N9-C10-P11-C12 -177°	0.046
3	C1-C2-O3-C4 81°; C2-O3-C4-C5 74°; C7-C8-N9-C10 74°; C8-N9-C10-P11 179°; N9-C10-P11-C12 177°	0.058
4	C1-C2-O3-C4 -177°; C2-O3-C4-C5 175°; C7-C8-N9-C10 62°; C8-N9-C10-P11 169°; N9-C10-P11-C12 -53°	0.061
5	C1-C2-O3-C4 176°; C2-O3-C4-C5 72°; C7-C8-N9-C10 -74°; C8-N9-C10-P11 168°; N9-C10-P11-C12 -53°	0.083

C#C[C@H]1CC[C@H]2[C@H](CCO1)C[C@](O)(N(C)C)C[C@H]2OC:

conformer	shape	ΔE (eV)
1	C11-C12-O13-H35 78°; C11-C12-N14-C15 -179°; C17-C18-O19-C20 -79°; C5 on C6 equatorial; C8 on C7 equatorial; O13 on C12 axial; N14 on C12 equatorial; O19 on C18 axial; hydrogen bond O13-H···O19 1.91 Å	0.000
2	C11-C12-O13-H35 79°; C11-C12-N14-C15 -178°; C17-C18-O19-C20 -81°; C5 on C6 equatorial; C8 on C7 equatorial; O13 on C12 axial; N14 on C12 equatorial; O19 on C18 axial; hydrogen bond O13-H···O19 1.94 Å	0.027
3	C11-C12-O13-H35 -73°; C11-C12-N14-C15 -51°; C17-C18-O19-C20 -171°	0.094
4	C11-C12-O13-H35 80°; C11-C12-N14-C15 70°; C17-C18-O19-C20 -78°; C5 on C6 equatorial; C8 on C7 equatorial; O13 on C12 axial; N14 on C12 equatorial; O19 on C18 axial; hydrogen bond O13-H···O19 1.88 Å	0.121
5	C11-C12-O13-H35 -75°; C11-C12-N14-C15 -47°; C17-C18-O19-C20 -59°; C5 on C6 equatorial; C8 on C7 equatorial; O13 on C12 axial; N14 on C12 equatorial; O19 on C18 axial	0.167